# Geometry (computed, gas phase, Å, at the energy minimum)

## CC(=O)[C@H](F)Cl, C3H4ClFO

10
C3H4ClFO
C 0.2249 -0.2658 0.5828
C 0.8608 -0.6936 -0.7043
H 0.1701 -1.3329 -1.2530
Cl -0.3824 2.3154 0.2268
H -1.5653 0.6537 1.3893
H 1.0627 0.1755 -1.3289
C -0.9796 0.6674 0.4761
H 1.7772 -1.2327 -0.4900
O 0.5963 -0.6012 1.6801
F -1.7647 0.3144 -0.5789

Rotational constants (GHz): 3.888, 2.182, 1.871

## N#C[C@H]1CC[C@H](Cl)N1, C5H7ClN2

15
C5H7ClN2
N 0.9093 0.7672 0.3591
H -1.6861 -0.2348 -1.1287
C 1.3044 -0.5788 0.2014
H -0.9134 0.8063 1.4620
N -1.4579 3.0127 -0.6897
H 0.5577 -0.7834 -1.7714
H 2.3434 -0.6734 -0.0897
C -1.0489 2.0501 -0.1976
C 0.2842 -1.1263 -0.7741
H -1.5418 -1.1071 0.3967
C -0.5525 0.8187 0.4314
C -1.0172 -0.4653 -0.3053
H 1.3812 1.2688 1.0958
H 0.2390 -2.2101 -0.7682
Cl 1.1986 -1.5446 1.7782

Rotational constants (GHz): 4.165, 1.006, 0.937

## COc1cccc(C(=O)NCO)c1, C9H11NO3

24
C9H11NO3
H -0.2111 4.7571 1.0733
H -1.4296 1.2372 3.4311
N 0.3511 -2.2608 -1.2802
C 0.0149 0.9836 0.3838
H -1.3435 -1.2341 3.2418
H 0.4227 1.5647 -0.4284
O 1.3724 -0.2982 -1.7025
C -0.0812 3.7413 0.7167
C 0.6454 -0.9652 -0.9780
C -0.9733 -0.6173 2.4356
C -1.0209 0.7601 2.5522
C 0.8432 -2.7876 -2.5330
C -0.4396 -1.2137 1.2940
H 0.6387 -1.2526 -3.6402
H -0.4803 -2.6606 -0.8834
H 0.5676 -3.8359 -2.5918
H -0.3736 -2.2904 1.2319
H 0.9784 3.5438 0.5504
O 0.2948 -2.1519 -3.6567
C -0.5224 1.5662 1.5240
O -0.6033 2.9035 1.7329
H 1.9279 -2.6903 -2.5252
H -0.6255 3.6095 -0.2194
C 0.0474 -0.4085 0.2712

Rotational constants (GHz): 1.594, 0.423, 0.346

## O=S(=O)(NC1CCC1)[C@]1(Cl)COC[C@@H](CCO)C1, C11H20ClNO4S

38
C11H20ClNO4S
C -1.3483 0.5026 3.1391
Cl 1.8494 -0.6969 1.3171
H 1.0415 1.6078 2.6558
H -1.7624 1.7983 1.5041
C 0.8775 2.6927 0.8268
H -2.3336 0.0360 3.0172
H -1.6998 -0.2833 0.5009
H -0.5385 0.3445 -4.3581
C 0.4336 -0.0636 -4.0891
H -0.4080 -2.1781 -4.2728
H -0.4756 4.0110 0.3370
H 1.1710 0.2567 -4.8189
H -0.0914 2.9441 2.7233
H -0.2861 0.5449 -0.1316
H -1.3989 1.2140 3.9616
S -0.0697 -2.4737 0.0817
H -1.3713 -1.9888 2.4940
C 0.2618 2.1220 2.0925
H 1.3201 -2.0492 -3.8784
H 1.3855 1.9110 0.2660
O 0.6729 -3.5530 0.6425
C -0.7192 0.1155 0.7687
H -0.9658 -1.0938 -2.1022
H 1.8239 0.1359 -2.4128
C 0.0990 -1.1886 -2.3047
H 1.6653 -2.1495 -1.2538
C 0.1017 -1.0794 1.2399
H 0.3055 -2.3041 3.0082
C -0.9247 1.1871 1.8473
C 0.7494 0.1828 -2.5965
H 0.3402 1.0704 -2.1178
H 1.6270 3.4449 1.0844
O -0.0888 3.2335 -0.0696
C 0.3448 -1.5730 -3.7749
C -0.3721 -1.5519 2.6163
N 0.6611 -2.0607 -1.2935
O -1.4695 -2.5827 -0.1819
O -0.4075 -0.4855 3.5322

Rotational constants (GHz): 0.441, 0.315, 0.223

## C=CCC(C)(C)c1cc(O)c[nH]1, C10H15NO

27
C10H15NO
H 0.0994 1.9448 -1.4790
H 0.0810 -2.8116 -0.2516
C -0.6982 0.5214 -0.1480
H -0.1598 -1.8140 1.1824
H 2.0109 -1.4186 -0.9784
H -1.1955 3.7542 -0.2915
H -0.0823 -0.0772 -2.7675
C -1.5752 0.6826 0.9053
C -0.4242 -1.9244 0.1319
C 1.5280 -0.5197 -0.5867
H -1.9401 -0.0979 1.5514
C -0.3787 -0.9240 -2.1468
H 1.8169 0.3052 -1.2466
C 2.0255 -0.2390 0.7957
C 2.9219 -0.9882 1.4361
C -1.8950 2.0646 0.9779
H -1.4548 -1.0579 -2.2512
O -2.7302 2.6826 1.8663
C -1.2164 2.7169 -0.0154
C -0.0040 -0.7026 -0.6781
H 3.2522 -0.7406 2.4345
H 3.3515 -1.8676 0.9734
N -0.4906 1.7567 -0.6919
H 1.6091 0.6329 1.2893
H 0.1218 -1.8127 -2.5342
H -1.4995 -2.0851 0.0569
H -3.0736 2.0191 2.4655

Rotational constants (GHz): 1.416, 0.605, 0.540

## N#CCC1=C[C@H]1B(O)O, C5H6BNO2

15
C5H6BNO2
H -0.0433 0.2551 -2.1180
H -1.2711 3.4928 -0.8519
C 1.5692 -0.9527 0.5871
C 1.5156 -2.1839 1.3772
C -0.8806 -1.0576 -0.4988
B -0.9365 1.6155 -0.5233
N 1.4557 -3.1562 1.9983
O -0.8960 2.7315 -1.2998
C 0.3023 -0.7057 -0.1354
H 1.7969 -0.1144 1.2469
H 2.3906 -1.0223 -0.1276
H -1.6919 -1.7596 -0.5014
H -1.4750 0.8704 1.1922
O -1.4583 1.7147 0.7374
C -0.3775 0.2724 -1.0830

Rotational constants (GHz): 4.323, 0.732, 0.717